Calculated bond dissociation enthalpy by substituent (isolated molecules, 298.15 K, from a machine-learned potential, ±0.02 eV):

substituent	molecule	product	bond dissociation enthalpy (eV)
vinyl	C=Cc1cncc(C(=O)OC)c1	C=Cc1[c]c(C(=O)OC)cnc1 + [H]	4.900
methoxy	COC(=O)c1cncc(OC)c1	COC(=O)c1[c]c(OC)cnc1 + [H]	4.938
hydroxy	COC(=O)c1cncc(O)c1	COC(=O)c1[c]c(O)cnc1 + [H]	4.959
bromo	COC(=O)c1cncc(Br)c1	COC(=O)c1[c]c(Br)cnc1 + [H]	4.975
fluoro	COC(=O)c1cncc(F)c1	COC(=O)c1[c]c(F)cnc1 + [H]	5.035